Calculated bonds broken and formed (isolated molecules, 298.15 K, bond dissociation enthalpies in kcal/mol, ±0.5 kcal/mol)

CC(=O)C1CCN(C(C)C)CC1 + F → CC(C)N1CCC(F)CC1 + CC=O: ΔH 14.2 kcal/mol
  broken: C-C in CC(=O)C1CCN(C(C)C)CC1 82.4, F-H in F 136.3
  formed: C-F in CC(C)N1CCC(F)CC1 115.4, C-H in CC=O 89.1

FC(F)C1C=CC=C1 + [H][H] → FCF + C1=CCC=C1: ΔH -3.0 kcal/mol
  broken: C-C in FC(F)C1C=CC=C1 77.2, H-H in [H][H] 104.1
  formed: C-H in FCF 101.6, C-H in C1=CCC=C1 82.7